**Calculated conformers (isolated molecules, atoms numbered as in the SMILES, hydrogens last, from a machine-learned potential, ±0.4 kJ/mol)**

**O=Cc1cccc([C@H](Br)Nc2cccc3nnncc23)c1**

conformer	shape	ΔE (kJ/mol)
1	O1-C2-C3-C4 -180°; C6-C7-C8-Br9 63°; C7-C8-N10-C11 -172°; C8-N10-C11-C12 5°	0.00
2	O1-C2-C3-C4 -178°; C6-C7-C8-Br9 -111°; C7-C8-N10-C11 -171°; C8-N10-C11-C12 4°	0.90
3	O1-C2-C3-C4 -1°; C6-C7-C8-Br9 -120°; C7-C8-N10-C11 -172°; C8-N10-C11-C12 6°	1.40
4	O1-C2-C3-C4 177°; C6-C7-C8-Br9 124°; C7-C8-N10-C11 -168°; C8-N10-C11-C12 46°	11.51
5	O1-C2-C3-C4 178°; C6-C7-C8-Br9 86°; C7-C8-N10-C11 -77°; C8-N10-C11-C12 11°	13.15

**O=Cc1cccc(/C=N/O)c1**

conformer	shape	ΔE (kJ/mol)
1	O1-C2-C3-C4 180°; C6-C7-C8-N9 0°; C8-N9-O10-H17 180°	0.00
2	O1-C2-C3-C4 0°; C6-C7-C8-N9 180°; C8-N9-O10-H17 180°	0.11

**O=Cc1cccc(/C=N\O)c1**

conformer	shape	ΔE (kJ/mol)
1	O1-C2-C3-C4 1°; C6-C7-C8-N9 180°; C8-N9-O10-H17 -180°	0.00
2	O1-C2-C3-C4 -180°; C6-C7-C8-N9 0°; C8-N9-O10-H17 -180°	0.74